Computed positions (bohr) and forces (hartree/bohr, ±0.00018), a distorted molecule. Atoms in the order of the SMILES, hydrogens last

CC(=O)N/C=C/OP(=O)(O)O

Energy above the relaxed shape: 0.4246 hartree

Positions:
C1 7.340 -1.283 1.678
C2 4.772 -2.186 0.590
O3 4.979 -4.230 -0.432
N4 2.798 -0.386 0.438
C5 0.926 -0.032 -0.592
C6 -1.158 0.933 -0.653
O7 -3.569 0.391 -2.005
P8 -6.235 1.923 -0.953
O9 -5.674 3.830 0.385
O10 -8.041 0.833 -3.009
O11 -6.521 -0.784 1.468
H12 9.075 -1.103 -0.019
H13 7.288 0.546 2.573
H14 7.884 -2.827 2.706
H15 3.253 1.534 1.154
H16 0.108 -2.343 -1.831
H17 -1.193 2.917 0.110
H18 -8.142 2.387 -3.917
H19 -7.831 0.209 2.918

Forces:
C1 0.0101 0.0401 -0.0725
C2 0.0523 0.0104 -0.0341
O3 -0.0430 0.0060 0.0041
N4 0.3258 0.0488 0.1900
C5 -0.2327 -0.2016 -0.2264
C6 -0.1677 0.1589 0.0040
O7 0.0149 0.0269 0.0082
P8 0.0276 -0.5179 -0.1206
O9 0.0607 0.3801 0.2048
O10 -0.0051 0.0378 0.0092
O11 -0.0733 0.1056 0.0152
H12 -0.0607 -0.0061 0.0431
H13 0.0023 0.0007 0.0120
H14 0.0206 -0.0290 0.0375
H15 0.0164 -0.0536 0.0025
H16 0.0288 0.0481 0.0237
H17 -0.0138 -0.0138 0.0002
H18 -0.0222 0.0074 -0.0386
H19 0.0587 -0.0486 -0.0622